# Computed geometry and vibrations (gas phase, Å, at the energy minimum)

## C(=C\N1C[C@]23CC[C@H]2C[C@H]13)/c1cnno1, C11H13N3O

Harmonic vibrations (cm^-1): 35, 52, 64, 102, 124, 168, 218, 276, 295, 310, 339, 368, 427, 490, 527, 629, 657, 674, 684, 715, 760, 772, 777, 802, 807, 835, 849, 897, 922, 940, 969, 976, 978, 1007, 1029, 1038, 1090, 1110, 1115, 1118, 1134, 1162, 1181, 1204, 1220, 1230, 1240, 1254, 1264, 1275, 1290, 1296, 1310, 1321, 1333, 1366, 1378, 1398, 1445, 1477, 1483, 1501, 1514, 1600, 1688, 3026, 3056, 3058, 3068, 3071, 3076, 3099, 3112, 3117, 3136, 3179, 3193, 3295
Zero-point energy: 598.1 kJ/mol
Entropy at 298.15 K (vibrations below 60 cm^-1 counted as 60): 468.6 J/(mol K)
Rotational constants (GHz): 2.293, 0.247, 0.234

28
C(=C\N1C[C@]23CC[C@H]2C[C@H]13)/c1cnno1
C 2.06 -2.36 1.57
N -2.92 4.38 -2.36
H 1.80 -0.90 -1.54
C -0.81 -1.19 0.71
H -3.45 3.65 -0.41
C 0.41 -0.28 1.01
H -1.49 -1.36 1.55
H 0.14 -2.82 2.59
C -2.75 3.62 -1.23
H -1.41 1.72 0.40
C 0.17 -2.35 0.43
N -1.99 4.19 -3.17
O -1.09 3.21 -2.59
H 2.80 -2.99 1.08
C -1.61 2.90 -1.39
C 0.69 -3.09 1.69
N 0.91 0.48 -0.13
H 0.73 -4.17 1.62
H 2.94 -0.14 -0.40
H 0.68 1.59 -1.86
H 0.02 -2.96 -0.46
C 1.40 -1.41 0.59
C 0.22 1.35 -0.90
H 0.46 0.25 1.96
H -1.38 -0.84 -0.15
H 2.49 -1.93 2.47
C 1.92 -0.51 -0.53
C -0.94 1.94 -0.55

## N[C@H]1C[C@H](NO)CO1, C4H10N2O2

Harmonic vibrations (cm^-1): 45, 122, 189, 255, 310, 334, 364, 416, 470, 535, 726, 768, 824, 839, 880, 906, 946, 956, 979, 1041, 1072, 1086, 1122, 1147, 1218, 1263, 1277, 1295, 1312, 1340, 1354, 1386, 1395, 1443, 1495, 1503, 1522, 1667, 2996, 3079, 3097, 3105, 3133, 3142, 3448, 3506, 3598, 3842
Zero-point energy: 411.2 kJ/mol
Entropy at 298.15 K (vibrations below 60 cm^-1 counted as 60): 367.5 J/(mol K)
Rotational constants (GHz): 5.029, 1.308, 1.190

18
N[C@H]1C[C@H](NO)CO1
C -1.13 0.22 0.28
H -1.60 1.19 0.34
C 0.24 0.22 0.95
H 2.11 2.17 2.14
H -1.10 0.57 -1.90
O 0.57 -0.36 -1.26
H 2.11 -0.52 0.07
H 0.85 1.87 -0.02
H 0.22 -0.12 1.98
H -1.42 -2.13 -0.87
C -0.85 -0.21 -1.18
O 2.11 1.54 1.42
N -1.60 -1.38 -1.52
C 1.04 -0.70 0.04
H -1.79 -0.51 0.75
H -1.35 -1.70 -2.44
N 0.75 1.59 0.96
H 0.84 -1.75 0.27

## N[C@H]1C[C@@H](NO)CO1, C4H10N2O2

Harmonic vibrations (cm^-1): 42, 143, 187, 268, 320, 333, 376, 392, 499, 525, 620, 752, 821, 844, 864, 932, 953, 977, 1004, 1030, 1074, 1096, 1133, 1188, 1224, 1259, 1285, 1310, 1319, 1342, 1355, 1384, 1394, 1457, 1494, 1507, 1515, 1670, 3007, 3018, 3080, 3101, 3124, 3132, 3464, 3513, 3604, 3840
Zero-point energy: 411.3 kJ/mol
Entropy at 298.15 K (vibrations below 60 cm^-1 counted as 60): 367.0 J/(mol K)
Rotational constants (GHz): 3.466, 1.513, 1.252

18
N[C@H]1C[C@@H](NO)CO1
O -2.01 1.61 0.87
H -0.03 0.12 -2.57
H 0.11 0.53 2.07
C -0.18 0.15 1.10
C 0.20 -1.31 0.90
C 1.07 -0.30 -0.94
C 0.55 0.85 -0.06
N 0.94 -0.05 -2.33
H -0.55 -2.00 1.26
H 1.26 -0.85 -2.87
H -1.91 -0.19 0.13
H 2.12 -0.51 -0.72
H 1.36 1.48 0.28
H -0.14 1.48 -0.62
H -2.60 1.74 1.62
O 0.31 -1.45 -0.51
H 1.16 -1.53 1.38
N -1.64 0.22 1.02